## Computed reaction thermochemistry (gas phase, 298.15 K, machine-learned potential, ±2 kJ/mol)

reaction	type	ΔH (kJ/mol)	Gibbs energy of reaction (kJ/mol)
CN=C(C)C1(S)CC1 + water (O) ⇌ CC(=O)C1(S)CC1 + methylamine (CN)	reverse of the imine formation with methylamine	-3.2	-6.7
CC(O)(O)C1(S)CC1 ⇌ CC(=O)C1(S)CC1 + water (O)	reverse of the hydration of the carbonyl group	14.2	-36.1
CC(=O)C1(S)CC1Cl + hydrogen chloride (Cl) ⇌ CC(=O)C1(S)CC1 + chlorine (ClCl)	reverse of the chlorination of a saturated carbon	110.0	108.3
CC(O)(C#N)C1(S)CC1 ⇌ CC(=O)C1(S)CC1 + hydrogen cyanide (C#N)	reverse of the addition of hydrogen cyanide to the carbonyl group	40.2	-9.2
CC(=NO)C1(S)CC1 + water (O) ⇌ CC(=O)C1(S)CC1 + hydroxylamine (NO)	reverse of the oxime formation	38.9	34.0
O=C(CCl)C1(S)CC1 + hydrogen chloride (Cl) ⇌ CC(=O)C1(S)CC1 + chlorine (ClCl)	reverse of the chlorination of a saturated carbon	104.1	100.5
ethane (CC) + O=CC1(S)CC1 ⇌ CC(=O)C1(S)CC1 + methane (C)	reverse of the exchange of groups with methane	-38.6	-34.4
CC1(S)CC1 + acetaldehyde (CC=O) ⇌ CC(=O)C1(S)CC1 + methane (C)	reverse of the exchange of groups with methane	-43.9	-34.7
C=C(C)C1C(=O)CCC1Cl + hydrogen chloride (Cl) ⇌ C=C(C)C1CCCC1=O + chlorine (ClCl)	reverse of the chlorination of a saturated carbon	127.3	122.5
C=C(C)C1CCC(Cl)C1=O + hydrogen chloride (Cl) ⇌ C=C(C)C1CCCC1=O + chlorine (ClCl)	reverse of the chlorination of a saturated carbon	116.2	112.6
CC1(C2CCCC2=O)CC=CCC1 ⇌ C=C(C)C1CCCC1=O + 1,3-butadiene (C=CC=C)	reverse of the Diels-Alder reaction with 1,3-butadiene	159.0	92.6
CC(Br)(CBr)C1CCCC1=O ⇌ C=C(C)C1CCCC1=O + bromine (BrBr)	reverse of the addition of bromine to the C=C bond	119.1	67.5
C=C(C)C1CCCC1=NC + water (O) ⇌ C=C(C)C1CCCC1=O + methylamine (CN)	reverse of the imine formation with methylamine	3.0	-3.5
CC(CBr)C1CCCC1=O ⇌ C=C(C)C1CCCC1=O + hydrogen bromide (Br)	reverse of the addition of hydrogen bromide to the C=C bond	67.4	19.7
C=C(C)C1CCCC1O ⇌ C=C(C)C1CCCC1=O + hydrogen ([H][H])	reverse of the hydrogenation of the C=O bond	55.2	18.6
CC(C)(Cl)C1CCCC1=O ⇌ C=C(C)C1CCCC1=O + hydrogen chloride (Cl)	reverse of the addition of hydrogen chloride to the C=C bond	73.6	24.6
ClCC#CC(Cl)Cl + hydrogen chloride (Cl) ⇌ CC#CC(Cl)Cl + chlorine (ClCl)	reverse of the chlorination of a saturated carbon	95.4	91.8
CC=CC(Cl)Cl ⇌ CC#CC(Cl)Cl + hydrogen ([H][H])	reverse of the hydrogenation of the C#C bond to C=C	185.2	144.4
CC#CC + dichloromethane (ClCCl) ⇌ CC#CC(Cl)Cl + methane (C)	reverse of the exchange of groups with methane	1.7	3.9
C#CC(Cl)Cl + ethane (CC) ⇌ CC#CC(Cl)Cl + methane (C)	reverse of the exchange of groups with methane	-35.5	-36.7
CC#CC(Cl)(Cl)Cl + hydrogen chloride (Cl) ⇌ CC#CC(Cl)Cl + chlorine (ClCl)	reverse of the chlorination of a saturated carbon	90.6	84.9
CC#CC(O)Cl + hydrogen chloride (Cl) ⇌ CC#CC(Cl)Cl + water (O)	reverse of the exchange of chlorine for hydroxyl	7.5	5.1
CCCC=O + carbon dioxide (O=C=O) ⇌ CCCC(=O)C(=O)O	reverse of the loss of carbon dioxide	25.4	70.1
CCCC(=NO)C(=O)O + water (O) ⇌ CCCC(=O)C(=O)O + hydroxylamine (NO)	reverse of the oxime formation	55.6	48.2
CCC(Cl)C(=O)C(=O)O + hydrogen chloride (Cl) ⇌ CCCC(=O)C(=O)O + chlorine (ClCl)	reverse of the chlorination of a saturated carbon	107.6	103.7
CCCC(=O)C(=O)OC + water (O) ⇌ CCCC(=O)C(=O)O + methanol (CO)	reverse of the esterification with methanol	11.6	7.4
CCCC(=NC)C(=O)O + water (O) ⇌ CCCC(=O)C(=O)O + methylamine (CN)	reverse of the imine formation with methylamine	23.1	18.2
CC(Cl)CC(=O)C(=O)O + hydrogen chloride (Cl) ⇌ CCCC(=O)C(=O)O + chlorine (ClCl)	reverse of the chlorination of a saturated carbon	125.4	120.3
butane (CCCC) + O=CC(=O)O ⇌ CCCC(=O)C(=O)O + methane (C)	reverse of the exchange of groups with methane	-52.3	-46.8
CCCC(=O)C(=O)NC + water (O) ⇌ CCCC(=O)C(=O)O + methylamine (CN)	reverse of the condensation of the acid with methylamine	45.8	44.2
Oc1cc(Cl)cc(Br)c1 + hydrogen chloride (Cl) ⇌ Oc1cccc(Br)c1 + chlorine (ClCl)	reverse of the chlorination of the aromatic ring	119.1	117.2
O=[N+]([O-])c1c(O)cccc1Br + water (O) ⇌ Oc1cccc(Br)c1 + nitric acid (O[N+](=O)[O-])	reverse of the nitration of the aromatic ring with nitric acid	105.3	97.1
O=[N+]([O-])c1cc(O)cc(Br)c1 + water (O) ⇌ Oc1cccc(Br)c1 + nitric acid (O[N+](=O)[O-])	reverse of the nitration of the aromatic ring with nitric acid	120.5	114.7
Oc1cc(Br)ccc1Cl + hydrogen chloride (Cl) ⇌ Oc1cccc(Br)c1 + chlorine (ClCl)	reverse of the chlorination of the aromatic ring	125.9	123.1
Oc1cccc(Cl)c1 + hydrogen bromide (Br) ⇌ Oc1cccc(Br)c1 + hydrogen chloride (Cl)	reverse of the exchange of bromine for chlorine	-4.5	-4.5
C=CC1CC(=O)OC1=O + hydrogen ([H][H]) ⇌ C=CC1CC(O)OC1=O	reverse of the loss of hydrogen from the alcohol	-42.0	-4.5
CCC1CC(O)OC1=O ⇌ C=CC1CC(O)OC1=O + hydrogen ([H][H])	reverse of the hydrogenation of the C=C bond	131.1	95.5
CC(O)C1CC(O)OC1=O ⇌ C=CC1CC(O)OC1=O + water (O)	reverse of the addition of water to the C=C bond	65.3	16.4
O=C1OC(O)CC1CCO ⇌ C=CC1CC(O)OC1=O + water (O)	reverse of the addition of water to the C=C bond	37.3	-9.4
C=CC1CC(O)(Cl)OC1=O + hydrogen chloride (Cl) ⇌ C=CC1CC(O)OC1=O + chlorine (ClCl)	reverse of the chlorination of a saturated carbon	132.1	129.3
O=C1OC(O)CC1CCCl ⇌ C=CC1CC(O)OC1=O + hydrogen chloride (Cl)	reverse of the addition of hydrogen chloride to the C=C bond	64.2	19.6
O=C1OC(O)CC1C(Br)CBr ⇌ C=CC1CC(O)OC1=O + bromine (BrBr)	reverse of the addition of bromine to the C=C bond	123.8	75.1
ethylene (C=C) + CC1CC(O)OC1=O ⇌ C=CC1CC(O)OC1=O + methane (C)	reverse of the exchange of groups with methane	-16.4	-12.2
BCC(=O)O + methanol (CO) ⇌ BCC(=O)OC + water (O)	reverse of the hydrolysis of the C(=O)-O bond	-20.4	-15.8
BCC + methyl formate (COC=O) ⇌ BCC(=O)OC + methane (C)	reverse of the exchange of groups with methane	-47.7	-40.0
BC + methyl acetate (COC(C)=O) ⇌ BCC(=O)OC + methane (C)	reverse of the exchange of groups with methane	-7.8	0.7
BC(Cl)C(=O)OC + hydrogen chloride (Cl) ⇌ BCC(=O)OC + chlorine (ClCl)	reverse of the chlorination of a saturated carbon	92.6	89.7
BCC(=O)OCCl + hydrogen chloride (Cl) ⇌ BCC(=O)OC + chlorine (ClCl)	reverse of the chlorination of a saturated carbon	118.9	116.6
C=NOC(=O)C(Cl)CCl + hydrogen chloride (Cl) ⇌ C=NOC(=O)CCCl + chlorine (ClCl)	reverse of the chlorination of a saturated carbon	104.0	101.6
C=CC(=O)ON=C + hydrogen chloride (Cl) ⇌ C=NOC(=O)CCCl	reverse of the loss of hydrogen chloride	-60.2	-15.5
CNOC(=O)CCCl ⇌ C=NOC(=O)CCCl + hydrogen ([H][H])	reverse of the hydrogenation of the C=N bond	91.6	55.1
C=NOC(=O)CCO + hydrogen chloride (Cl) ⇌ C=NOC(=O)CCCl + water (O)	reverse of the exchange of chlorine for hydroxyl	-14.9	-19.5
C=NOC=O + CCCCl ⇌ C=NOC(=O)CCCl + methane (C)	reverse of the exchange of groups with methane	-29.6	-21.9
C=NOC(=O)CC + chloromethane (CCl) ⇌ C=NOC(=O)CCCl + methane (C)	reverse of the exchange of groups with methane	-14.7	-9.6
C=NOC(=O)CC(Cl)Cl + hydrogen chloride (Cl) ⇌ C=NOC(=O)CCCl + chlorine (ClCl)	reverse of the chlorination of a saturated carbon	108.2	106.0